Conformers of CC(C)[C@@H](C=O)/C=C\C(=O)O (computed, isolated molecules, atoms numbered as in the SMILES, hydrogens last, ±0.1 kcal/mol):

conformer: shape, ΔE (kcal/mol)
1: C1-C2-C4-C5 167°; C2-C4-C5-O6 121°; C2-C4-C7-C8 102°; C7-C8-C9-O10 -3°; C8-C9-O11-H23 -180°, 0.00
2: C1-C2-C4-C5 -174°; C2-C4-C5-O6 17°; C2-C4-C7-C8 148°; C7-C8-C9-O10 12°; C8-C9-O11-H23 -179°, 0.22
3: C1-C2-C4-C5 65°; C2-C4-C5-O6 110°; C2-C4-C7-C8 83°; C7-C8-C9-O10 -6°; C8-C9-O11-H23 -180°, 0.54
4: C1-C2-C4-C5 167°; C2-C4-C5-O6 -8°; C2-C4-C7-C8 152°; C7-C8-C9-O10 10°; C8-C9-O11-H23 -180°, 0.78
5: C1-C2-C4-C5 178°; C2-C4-C5-O6 87°; C2-C4-C7-C8 106°; C7-C8-C9-O10 -5°; C8-C9-O11-H23 180°, 0.91